Bond dissociation enthalpies, computed (isolated molecules, 298.15 K, machine-learned potential, ±2 kJ/mol)

COP(=O)(CS)OC:

{"bond": "O-P", "radicals_formed": "C[O] (methoxy radical) + CO[P](=O)CS", "bond_dissociation_enthalpy_kj_per_mol": 456.3}
{"bond": "C-H", "radicals_formed": "[CH2]OP(=O)(CS)OC + [H] (hydrogen atom)", "bond_dissociation_enthalpy_kj_per_mol": 412.0}
{"bond": "C-O", "radicals_formed": "[CH3] (methyl radical) + COP([O])(=O)CS", "bond_dissociation_enthalpy_kj_per_mol": 377.1}
{"bond": "C-H", "radicals_formed": "COP(=O)([CH]S)OC + [H] (hydrogen atom)", "bond_dissociation_enthalpy_kj_per_mol": 369.3}
{"bond": "S-H", "radicals_formed": "COP(=O)(C[S])OC + [H] (hydrogen atom)", "bond_dissociation_enthalpy_kj_per_mol": 365.7}
{"bond": "C-P", "radicals_formed": "CO[P](=O)OC + [CH2]S", "bond_dissociation_enthalpy_kj_per_mol": 352.4}
{"bond": "C-S", "radicals_formed": "[CH2]P(=O)(OC)OC + [SH] (sulfanyl radical)", "bond_dissociation_enthalpy_kj_per_mol": 308.6}

COP(=O)(CSC)OC:

{"bond": "O-P", "radicals_formed": "C[O] (methoxy radical) + CO[P](=O)CSC", "bond_dissociation_enthalpy_kj_per_mol": 458.8}
{"bond": "C-H", "radicals_formed": "[CH2]OP(=O)(CSC)OC + [H] (hydrogen atom)", "bond_dissociation_enthalpy_kj_per_mol": 416.8}
{"bond": "C-H", "radicals_formed": "[CH2]SCP(=O)(OC)OC + [H] (hydrogen atom)", "bond_dissociation_enthalpy_kj_per_mol": 397.7}
{"bond": "C-H", "radicals_formed": "COP(=O)([CH]SC)OC + [H] (hydrogen atom)", "bond_dissociation_enthalpy_kj_per_mol": 378.2}
{"bond": "C-O", "radicals_formed": "[CH3] (methyl radical) + COP([O])(=O)CSC", "bond_dissociation_enthalpy_kj_per_mol": 355.2}
{"bond": "C-P", "radicals_formed": "CO[P](=O)OC + [CH2]SC", "bond_dissociation_enthalpy_kj_per_mol": 354.3}
{"bond": "C-S", "radicals_formed": "COP(=O)(C[S])OC + [CH3] (methyl radical)", "bond_dissociation_enthalpy_kj_per_mol": 317.3}
{"bond": "C-S", "radicals_formed": "[CH2]P(=O)(OC)OC + C[S]", "bond_dissociation_enthalpy_kj_per_mol": 309.5}